Spider of single atoms of Ca and F, Ca23F16, computed

Start (Å):
Ca 2.59 0.09 -0.08
Ca 1.51 1.99 -0.10
Ca -0.60 2.28 -0.08
Ca -2.22 1.04 0.01
Ca -2.07 -1.05 -0.11
Ca -0.55 -2.34 0.06
Ca 1.44 -2.02 0.02
F 4.36 1.76 1.22
F 6.32 2.56 1.85
F 7.75 3.25 0.11
F 9.14 3.84 -1.67
Ca 1.73 4.37 1.10
Ca 2.52 6.39 2.07
Ca 3.14 7.69 0.11
Ca 3.74 9.21 -1.65
F -1.84 4.32 1.12
F -2.64 6.31 1.90
F -3.22 7.86 0.10
F -3.93 9.21 -1.49
Ca -4.44 1.79 1.15
Ca -6.34 2.48 1.97
Ca -7.76 3.14 0.19
Ca -9.31 3.57 -1.70
F -4.35 -1.85 1.07
F -6.20 -2.71 1.94
F -7.84 -3.30 0.10
F -9.25 -3.88 -1.69
Ca -1.74 -4.46 1.18
Ca -2.52 -6.26 1.87
Ca -3.22 -7.78 0.10
Ca -3.88 -9.24 -1.64
F 1.86 -4.35 1.16
F 2.74 -6.26 1.97
F 3.19 -7.81 0.19
F 4.03 -9.08 -1.53
Ca 4.41 -1.80 1.06
Ca 6.35 -2.51 1.81
Ca 7.64 -3.15 0.12
Ca 9.22 -3.71 -1.66

Relaxed: Ca23F16
Energy released: 3346 kcal/mol, ±2%

Relaxed positions (Å):
Ca (4.66, 0.18, -0.17); Ca (2.92, 3.00, 0.21); Ca (-1.18, 3.65, 0.19); Ca (-3.68, 1.42, 0.45); Ca (-3.44, -1.93, 0.26); Ca (-0.29, -4.42, 0.01); Ca (2.96, -3.54, -0.05); F (4.00, 1.53, 1.38); F (6.42, -1.09, -0.02); F (3.93, 1.86, -1.33); F (2.84, 5.17, 0.16); Ca (1.42, 6.75, 0.15); Ca (1.90, 9.47, 3.07); Ca (2.08, 10.41, -0.76); Ca (3.19, 13.13, -3.58); F (-2.75, 3.09, 1.54); F (0.80, 2.83, 0.37); F (-0.39, 5.66, -0.05); F (-2.38, 2.35, -1.03); Ca (-7.11, 2.49, 2.53); Ca (-9.79, 3.26, 5.17); Ca (-10.57, 3.88, 1.32); Ca (-13.17, 4.66, -1.75); F (-2.78, -0.28, 1.44); F (-1.75, -5.81, 0.81); F (-4.53, -0.31, -0.61); F (-1.70, -2.89, -0.51); Ca (-3.77, -5.65, 1.42); Ca (-5.40, -7.98, 4.08); Ca (-6.31, -8.57, 0.30); Ca (-7.48, -11.11, -2.79); F (1.31, -3.75, 1.31); F (5.06, -4.00, 0.26); F (1.47, -4.54, -1.27); F (3.33, -1.47, -0.43); Ca (6.99, -3.11, 0.36); Ca (9.53, -4.10, 3.35); Ca (10.32, -4.83, -0.46); Ca (13.08, -5.82, -3.22)

Heated to 2200 K, 1.5 ps at each temperature: Ca22F16 and Ca


Tree of single atoms of C, H, N and O, C4H2N4O

Start (Å):
N -0.07 1.00 0.13
N -0.08 2.19 0.08
N -0.04 3.20 -0.03
O -0.10 4.20 -0.06
H 0.03 5.19 0.01
C -2.36 2.33 -0.05
C -1.08 1.93 0.08
C 1.14 1.86 0.07
C 2.21 2.33 -0.00
N -1.47 4.19 0.04
H 1.53 4.18 -0.08

Relaxed: C4H2N2O and N2 (nitrogen)
Energy released: 52.2 eV, ±2%

Relaxed positions (Å):
N (0.01, 1.19, 0.83); N (1.43, 4.62, 0.66); N (1.81, 5.29, -0.12); O (-2.26, 4.89, -0.74); H (-3.03, 5.46, -0.65); C (-1.55, 3.08, 0.29); C (-0.75, 2.14, 0.54); C (1.17, 0.95, 0.19); C (2.22, 0.64, -0.29); N (-2.47, 3.94, 0.25); H (3.15, 0.38, -0.75)

Heated to 2200 K, 1.5 ps at each temperature: C2N2, C2H, N2 (nitrogen) and HO